A molecule relaxed and distorted: computed positions (Å); atoms in the order of the SMILES, hydrogens last

**CC(C)OC(=O)Cc1ccc(C(F)(F)F)cc1**

Relaxed:
atom x y z
C1 -0.588 -0.555 2.827
C2 -0.756 -1.954 2.275
C3 -2.153 -2.497 2.457
O4 -0.524 -1.931 0.843
C5 0.756 -1.917 0.450
O6 1.702 -1.992 1.192
C7 0.857 -1.740 -1.047
C8 0.749 -0.272 -1.379
C9 1.858 0.559 -1.234
C10 1.761 1.918 -1.498
C11 0.546 2.453 -1.910
C12 0.418 3.928 -2.149
F13 1.581 4.481 -2.510
F14 0.009 4.573 -1.045
F15 -0.472 4.205 -3.108
C16 -0.569 1.636 -2.054
C17 -0.464 0.277 -1.788
H18 0.425 -0.194 2.662
H19 -1.292 0.123 2.347
H20 -0.781 -0.556 3.900
H21 -0.017 -2.624 2.713
H22 -2.880 -1.838 1.984
H23 -2.386 -2.561 3.518
H24 -2.244 -3.489 2.021
H25 0.057 -2.295 -1.533
H26 1.820 -2.136 -1.361
H27 2.801 0.140 -0.908
H28 2.624 2.558 -1.389
H29 -1.509 2.057 -2.380
H30 -1.329 -0.361 -1.896

5.985 eV higher:
atom x y z
C1 -0.625 -0.585 2.889
C2 -0.758 -1.997 2.244
C3 -2.155 -2.452 2.442
O4 -0.422 -2.047 0.826
C5 0.801 -1.805 0.309
O6 1.664 -1.989 1.204
C7 0.808 -1.760 -1.126
C8 0.716 -0.204 -1.474
C9 1.914 0.506 -1.292
C10 1.640 1.932 -1.534
C11 0.588 2.442 -1.874
C12 0.441 3.865 -2.065
F13 1.552 4.599 -2.436
F14 -0.045 4.611 -1.043
F15 -0.438 4.159 -3.115
C16 -0.610 1.658 -2.054
C17 -0.441 0.384 -1.809
H18 0.494 -0.087 2.513
H19 -1.193 0.072 2.386
H20 -0.738 -0.463 3.823
H21 -0.101 -2.582 2.670
H22 -2.849 -1.880 2.009
H23 -2.396 -2.609 3.530
H24 -2.153 -3.513 1.972
H25 0.037 -2.246 -1.485
H26 1.836 -2.140 -1.361
H27 2.756 0.148 -0.940
H28 2.757 2.554 -1.523
H29 -1.585 2.112 -2.559
H30 -1.403 -0.327 -1.884